Computed enthalpies of isomers (isolated molecules, 298.15 K):

**C9H16N2OS (±2 kJ/mol)**

isomer	enthalpy above the lowest of these (kJ/mol)
CC(C)(C)CCc1nsnc1CO	0
O=C[C@@]12CCSC[C@@H]1CNCCN2	77
O/N=C/[C@@H]1CN[C@@H]2SCCC[C@@H]2C1	145

**C9H14N4O (±1 kJ/mol)**

isomer	enthalpy above the lowest of these (kJ/mol)
C[C@@H]1CCC[C@H]1NC(=O)n1cncn1	0
C[C@@H]1CCC[C@@H]1NC(=O)n1cncn1	3

**C7H13N (±1.5 kJ/mol)**

isomer	enthalpy above the lowest of these (kJ/mol)
C=C[C@@H]1CCC[C@H]1N	0
C=C[C@@H]1CC[C@@H](N)C1	3
C=C(C)[C@@H]1C[N@@]1CC	107
C[C@@H]1C[N@@]1C1CCC1	133
CC[N@@]1C[C@@H]1C1CC1	143
CC[C@@H]1C[N@@]1C1CC1	148